**Electron affinities of radicals (computed, gas phase, 298.15 K, ±2 kJ/mol)**

radical,anion,electron affinity (kJ/mol)
CN=CCCC[O],CN=CCCC[O-],195
[CH2]C(=O)Oc1ccc([Si](C)(C)C)s1,[CH2-]C(=O)Oc1ccc([Si](C)(C)C)s1,238